# Enthalpies of homolysis, calculated (gas phase, 298.15 K, some bonds left out, ±2 kJ/mol)

## c1cc2nnc(CCC3CCCNC3)cc2cn1

| bond | radicals formed | enthalpy of homolysis (kJ/mol) |
| --- | --- | --- |
| C-H | [c]1cncc2cc(CCC3CCCNC3)nnc12 + [H] | 484 |
| C-H | [c]1c(CCC2CCCNC2)nnc2ccncc12 + [H] | 465 |
| C-H | [c]1cc2nnc(CCC3CCCNC3)cc2cn1 + [H] | 458 |
| C-H | [c]1nccc2nnc(CCC3CCCNC3)cc12 + [H] | 442 |
| C-C | [c]1cc2cnccc2nn1 + [CH2]CC1CCCNC1 | 430 |
| C-H | [CH]1CNCC(CCc2cc3cnccc3nn2)C1 + [H] | 417 |
| C-H | [CH](Cc1cc2cnccc2nn1)C1CCCNC1 + [H] | 415 |
| C-H | [CH]1CCNCC1CCc1cc2cnccc2nn1 + [H] | 411 |
| C-H | c1cc2nnc(CC[C]3CCCNC3)cc2cn1 + [H] | 407 |
| N-H | c1cc2nnc(CCC3CCC[N]C3)cc2cn1 + [H] | 395 |
| C-H | [CH]1CCC(CCc2cc3cnccc3nn2)CN1 + [H] | 382 |
| C-C | [CH2]Cc1cc2cnccc2nn1 + [CH]1CCCNC1 | 378 |
| C-H | [CH](CC1CCCNC1)c1cc2cnccc2nn1 + [H] | 367 |
| C-C | [CH2]c1cc2cnccc2nn1 + [CH2]C1CCCNC1 | 328 |

## N#CCNC(=O)COO

| bond | radicals formed | enthalpy of homolysis (kJ/mol) |
| --- | --- | --- |
| N-H | N#CC[N]C(=O)COO + [H] | 462 |
| C-C | [C]#N + [CH2]NC(=O)COO | 460 |
| C-N | N#CC[NH] + O=[C]COO | 410 |
| O-H | N#CCNC(=O)CO[O] + [H] | 371 |
| C-N | [CH2]C#N + [NH]C(=O)COO | 362 |
| C-H | N#C[CH]NC(=O)COO + [H] | 355 |
| C-O | [CH2]C(=O)NCC#N + [O]O | 280 |
| O-O | N#CCNC(=O)C[O] + [OH] | 184 |

## CC(C)(C)c1cccc(B(O)O)c1NC(=O)c1nnon1

| bond | radicals formed | enthalpy of homolysis (kJ/mol) |
| --- | --- | --- |
| C-B | CC(C)(C)c1ccc[c]c1NC(=O)c1nnon1 + O[B]O | 491 |
| O-H | CC(C)(C)c1cccc(B([O])O)c1NC(=O)c1nnon1 + [H] | 481 |
| C-H | CC(C)(C)c1c[c]cc(B(O)O)c1NC(=O)c1nnon1 + [H] | 472 |
| C-H | CC(C)(C)c1cc[c]c(B(O)O)c1NC(=O)c1nnon1 + [H] | 468 |
| C-H | CC(C)(C)c1[c]ccc(B(O)O)c1NC(=O)c1nnon1 + [H] | 461 |
| C-C | CC(C)(C)c1cccc(B(O)O)c1N[C]=O + [c]1nnon1 | 461 |
| C-N | CC(C)(C)c1[c]c(B(O)O)ccc1 + [NH]C(=O)c1nnon1 | 453 |
| C-H | [CH2]C(C)(C)c1cccc(B(O)O)c1NC(=O)c1nnon1 + [H] | 429 |
| N-H | CC(C)(C)c1cccc(B(O)O)c1[N]C(=O)c1nnon1 + [H] | 399 |
| C-C | C[C](C)C + O=C(Nc1[c]cccc1B(O)O)c1nnon1 | 398 |
| C-N | CC(C)(C)c1cccc(B(O)O)c1[NH] + O=[C]c1nnon1 | 340 |
| C-C | [CH3] + C[C](C)c1cccc(B(O)O)c1NC(=O)c1nnon1 | 315 |

## CN1CCN(N)CC1

| bond | radicals formed | enthalpy of homolysis (kJ/mol) |
| --- | --- | --- |
| C-H | CN1C[CH]N(N)CC1 + [H] | 393 |
| C-H | CN1[CH]CN(N)CC1 + [H] | 390 |
| C-H | [CH2]N1CCN(N)CC1 + [H] | 389 |
| N-H | CN1CCN([NH])CC1 + [H] | 342 |
| C-N | [CH3] + NN1CC[N]CC1 | 339 |
| N-N | CN1CC[N]CC1 + [NH2] | 269 |

## CC1CCN(c2ccccc2)CC1

| bond | radicals formed | enthalpy of homolysis (kJ/mol) |
| --- | --- | --- |
| C-H | CC1CCN(c2cc[c]cc2)CC1 + [H] | 475 |
| C-H | CC1CCN(c2c[c]ccc2)CC1 + [H] | 469 |
| C-H | CC1CCN(c2[c]cccc2)CC1 + [H] | 466 |
| C-H | [CH2]C1CCN(c2ccccc2)CC1 + [H] | 426 |
| C-H | CC1[CH]CN(c2ccccc2)CC1 + [H] | 421 |
| C-H | C[C]1CCN(c2ccccc2)CC1 + [H] | 408 |
| C-N | CC1CC[N]CC1 + [c]1ccccc1 | 400 |
| C-H | CC1C[CH]N(c2ccccc2)CC1 + [H] | 384 |
| C-C | [CH3] + [CH]1CCN(c2ccccc2)CC1 | 375 |

## COOCC=CCF

| bond | radicals formed | enthalpy of homolysis (kJ/mol) |
| --- | --- | --- |
| C-H | COOCC=[C]CF + [H] | 463 |
| C-H | COOC[C]=CCF + [H] | 462 |
| C-C | [CH]=CCOOC + [CH2]F | 430 |
| C-F | [CH2]C=CCOOC + [F] | 406 |
| C-H | COOCC=C[CH]F + [H] | 352 |
| C-O | [CH3] + [O]OCC=CCF | 282 |
| C-O | CO[O] + [CH2]C=CCF | 225 |
| O-O | C[O] + [O]CC=CCF | 160 |